Relaxed molecules, computed positions (Å). Atoms in the order of the SMILES, hydrogens last

atom	x (Å)	y (Å)	z (Å)
C1	0.734	-0.978	1.004
C2	1.107	0.085	-0.025
B3	-0.048	0.754	-0.841
C4	-1.532	0.269	-0.768
Br5	-1.872	1.629	0.635
H6	0.193	-1.805	0.543
H7	1.617	-1.397	1.486
H8	0.096	-0.561	1.783
H9	1.722	0.865	0.431
H10	1.765	-0.351	-0.790
H11	0.189	1.664	-1.574
H12	-1.762	-0.685	-0.309
H13	-2.210	0.509	-1.577

Bonds of each atom but hydrogen, with their lengths:
C1: C2 1.526, H6 1.090, H7 1.090, H8 1.090
C2: C1 1.526, B3 1.564, H9 1.093, H10 1.099
B3: C2 1.564, C4 1.563, H11 1.192
C4: B3 1.563, Br5 1.983, H12 1.083, H13 1.082
Br5: C4 1.983

SMILES: CCBCBr

atom	x (Å)	y (Å)	z (Å)
C1	-0.239	-1.871	1.691
C2	-0.413	-0.463	1.138
C3	-0.323	-0.461	-0.372
N4	1.003	-0.785	-0.922
C5	1.123	0.338	-1.691
O6	1.944	0.720	-2.476
C7	-0.230	0.874	-1.167
C8	-0.178	2.177	-0.422
F9	-1.297	2.377	0.290
F10	-0.059	3.199	-1.272
F11	0.850	2.245	0.430
H12	0.747	-2.269	1.448
H13	-0.988	-2.550	1.280
H14	-0.338	-1.880	2.774
H15	-1.386	-0.065	1.427
H16	0.347	0.198	1.554
H17	-1.103	-1.102	-0.788
H18	1.514	-1.651	-0.970
H19	-0.974	0.969	-1.955

Bonds of each atom but hydrogen, with their lengths:
C1: C2 1.523, H12 1.091, H13 1.091, H14 1.088
C2: C1 1.523, C3 1.513, H15 1.090, H16 1.090
C3: C2 1.513, N4 1.472, C7 1.557, H17 1.092
N4: C3 1.472, C5 1.366, H18 1.007
C5: N4 1.366, O6 1.198, C7 1.547
O6: C5 1.198
C7: C3 1.557, C5 1.547, C8 1.502, H19 1.088
C8: C7 1.502, F9 1.341, F10 1.335, F11 1.337
F9: C8 1.341
F10: C8 1.335
F11: C8 1.337

Double bond: C5=O6

SMILES: CC[C@@H]1NC(=O)[C@@H]1C(F)(F)F

atom	x (Å)	y (Å)	z (Å)
C1	-0.915	1.699	-2.171
N2	-1.496	1.222	-0.939
C3	-0.791	0.759	0.025
C4	0.719	0.676	0.068
C5	1.325	-0.696	-0.312
C6	2.834	-0.505	-0.449
C7	0.758	-1.182	-1.643
C8	1.058	-1.748	0.762
N9	-1.481	0.205	1.106
C10	-0.974	0.415	2.451
C11	-2.928	0.304	1.038
H12	-1.401	2.635	-2.440
H13	0.164	1.868	-2.160
H14	-1.129	0.987	-2.971
H15	1.088	0.958	1.054
H16	1.118	1.420	-0.618
H17	3.317	-1.452	-0.697
H18	3.269	-0.139	0.482
H19	3.069	0.211	-1.239
H20	-0.322	-1.323	-1.585
H21	1.212	-2.136	-1.916
H22	0.964	-0.471	-2.445
H23	-0.010	-1.890	0.919
H24	1.494	-2.702	0.462
H25	1.513	-1.460	1.712
H26	-1.064	1.461	2.772
H27	0.062	0.111	2.538
H28	-1.555	-0.200	3.135
H29	-3.276	1.339	1.125
H30	-3.278	-0.080	0.085
H31	-3.347	-0.286	1.850

Bonds of each atom but hydrogen, with their lengths:
C1: N2 1.443, H12 1.088, H13 1.092, H14 1.092
N2: C1 1.443, C3 1.281
C3: N2 1.281, C4 1.513, N9 1.397
C4: C3 1.513, C5 1.547, H15 1.090, H16 1.088
C5: C4 1.547, C6 1.527, C7 1.526, C8 1.527
C6: C5 1.527, H17 1.092, H18 1.091, H19 1.092
C7: C5 1.526, H20 1.091, H21 1.091, H22 1.091
C8: C5 1.527, H23 1.089, H24 1.091, H25 1.092
N9: C3 1.397, C10 1.453, C11 1.452
C10: N9 1.453, H26 1.098, H27 1.083, H28 1.088
C11: N9 1.452, H29 1.095, H30 1.085, H31 1.088

Double bond: N2=C3

SMILES: C/N=C(\CC(C)(C)C)N(C)C

atom	x (Å)	y (Å)	z (Å)
C1	1.245	2.039	2.720
C2	1.328	1.973	1.228
C3	0.720	1.088	0.417
C4	-0.183	0.035	0.850
C5	-0.763	-0.981	0.167
N6	-0.608	-1.444	-1.123
C7	-1.773	-2.070	-1.713
C8	0.231	-0.746	-2.068
H9	2.226	1.868	3.165
H10	0.917	3.026	3.045
H11	0.561	1.303	3.136
H12	1.959	2.719	0.760
H13	0.911	1.200	-0.639
H14	-0.459	0.050	1.896
H15	-1.449	-1.602	0.729
H16	-2.488	-1.336	-2.106
H17	-2.280	-2.673	-0.964
H18	-1.464	-2.720	-2.530
H19	1.219	-0.593	-1.644
H20	0.331	-1.361	-2.960
H21	-0.183	0.226	-2.367

Bonds of each atom but hydrogen, with their lengths:
C1: C2 1.496, H9 1.091, H10 1.090, H11 1.087
C2: C1 1.496, C3 1.346, H12 1.083
C3: C2 1.346, C4 1.453, H13 1.079
C4: C3 1.453, C5 1.355, H14 1.082
C5: C4 1.355, N6 1.379, H15 1.083
N6: C5 1.379, C7 1.448, C8 1.444
C7: N6 1.448, H16 1.097, H17 1.087, H18 1.089
C8: N6 1.444, H19 1.086, H20 1.088, H21 1.098

Double bonds: C2=C3, C4=C5

SMILES: C/C=C\C=C/N(C)C

atom	x (Å)	y (Å)	z (Å)
C1	-1.706	-1.665	0.620
N2	-0.996	-0.821	1.560
C3	-1.469	0.396	1.938
C4	-2.516	1.116	1.469
S5	-3.323	0.809	-0.071
C6	-4.367	2.266	-0.006
O7	-2.324	1.048	-1.153
C8	0.405	-1.108	1.773
C9	1.297	-0.781	0.592
C10	2.565	-1.358	0.522
C11	3.424	-1.059	-0.526
C12	3.009	-0.179	-1.520
C13	3.906	0.104	-2.686
F14	3.682	-0.746	-3.701
F15	5.200	-0.014	-2.363
F16	3.727	1.336	-3.170
C17	1.743	0.392	-1.468
C18	0.888	0.094	-0.410
H19	-1.633	-1.309	-0.411
H20	-2.754	-1.711	0.904
H21	-1.282	-2.666	0.678
H22	-0.901	0.833	2.752
H23	-2.735	2.054	1.958
H24	-5.059	2.176	0.830
H25	-3.733	3.144	0.097
H26	-4.911	2.301	-0.945
H27	0.513	-2.168	2.017
H28	0.737	-0.541	2.645
H29	2.886	-2.047	1.293
H30	4.407	-1.503	-0.571
H31	1.419	1.068	-2.244
H32	-0.098	0.542	-0.397

Bonds of each atom but hydrogen, with their lengths:
C1: N2 1.449, H19 1.093, H20 1.087, H21 1.089
N2: C1 1.449, C3 1.359, C8 1.446
C3: N2 1.359, C4 1.354, H22 1.085
C4: C3 1.354, S5 1.766, H23 1.080
S5: C4 1.766, C6 1.794, O7 1.492
C6: S5 1.794, H24 1.089, H25 1.088, H26 1.086
O7: S5 1.492
C8: N2 1.446, C9 1.516, H27 1.093, H28 1.092
C9: C8 1.516, C10 1.395, C18 1.392
C10: C9 1.395, C11 1.388, H29 1.083
C11: C10 1.388, C12 1.391, H30 1.080
C12: C11 1.391, C13 1.498, C17 1.390
C13: C12 1.498, F14 1.343, F15 1.339, F16 1.336
F14: C13 1.343
F15: C13 1.339
F16: C13 1.336
C17: C12 1.390, C18 1.393, H31 1.079
C18: C9 1.392, C17 1.393, H32 1.083

Double bonds: C3=C4, S5=O7
Aromatic bonds: C9:C10, C9:C18, C10:C11, C11:C12, C12:C17, C17:C18

SMILES: CN(/C=C\[S@@](C)=O)Cc1ccc(C(F)(F)F)cc1

atom	x (Å)	y (Å)	z (Å)
C1	3.903	-0.170	-1.071
O2	3.152	-0.930	-0.142
C3	1.831	-1.103	-0.413
C4	1.170	-0.546	-1.503
C5	-0.197	-0.771	-1.662
C6	-0.916	-1.546	-0.763
C7	-2.396	-1.770	-0.926
O8	-3.162	-1.309	0.182
C9	-3.502	0.050	0.107
O10	-2.402	0.906	0.168
C11	-1.785	0.928	1.457
N12	-0.389	1.155	1.318
C13	0.143	2.413	1.330
C14	1.604	2.483	0.955
O15	-0.501	3.402	1.622
C16	-0.233	-2.111	0.318
C17	1.122	-1.890	0.500
H18	4.918	-0.154	-0.692
H19	3.525	0.851	-1.143
H20	3.888	-0.634	-2.059
H21	1.693	0.068	-2.219
H22	-0.711	-0.306	-2.493
H23	-2.606	-2.837	-0.994
H24	-2.745	-1.291	-1.845
H25	-3.988	0.270	-0.845
H26	-4.191	0.216	0.937
H27	-1.944	-0.033	1.945
H28	-2.204	1.741	2.045
H29	0.175	0.399	0.965
H30	1.672	2.766	-0.095
H31	2.119	1.533	1.096
H32	2.081	3.257	1.547
H33	-0.776	-2.716	1.033
H34	1.655	-2.318	1.337

Bonds of each atom but hydrogen, with their lengths:
C1: O2 1.416, H18 1.084, H19 1.091, H20 1.092
O2: C1 1.416, C3 1.360
C3: O2 1.360, C4 1.391, C17 1.398
C4: C3 1.391, C5 1.394, H21 1.079
C5: C4 1.394, C6 1.388, H22 1.082
C6: C5 1.388, C7 1.506, C16 1.398
C7: C6 1.506, O8 1.424, H23 1.090, H24 1.094
O8: C7 1.424, C9 1.403
C9: O8 1.403, O10 1.395, H25 1.091, H26 1.091
O10: C9 1.395, C11 1.429
C11: O10 1.429, N12 1.421, H27 1.089, H28 1.087
N12: C11 1.421, C13 1.366, H29 1.007
C13: N12 1.366, C14 1.510, O15 1.216
C14: C13 1.510, H30 1.090, H31 1.090, H32 1.085
O15: C13 1.216
C16: C6 1.398, C17 1.385, H33 1.083
C17: C3 1.398, C16 1.385, H34 1.081

Double bond: C13=O15
Aromatic bonds: C3:C4, C3:C17, C4:C5, C5:C6, C6:C16, C16:C17

SMILES: COc1ccc(COCOCNC(C)=O)cc1